Calculated geometry (gas phase, Å, at the energy minimum):

COC(=O)c1ccc2ccc(C(C)(C)C)nc2c1, C15H17NO2:

35
COC(=O)c1ccc2ccc(C(C)(C)C)nc2c1
C -2.71 -0.39 -3.29
H 3.52 -1.98 1.89
C -0.55 0.34 -0.26
H 2.69 -1.14 4.04
O -3.66 0.05 -3.90
H 0.89 1.98 2.86
C 2.22 -0.29 2.11
H 1.57 0.22 4.13
C -2.76 1.43 -1.60
C 1.84 -0.66 3.55
O -2.06 -1.50 -3.65
C -2.58 -2.14 -4.82
H 2.94 -1.34 0.35
H -2.74 2.96 -0.12
C 1.02 0.35 1.43
H 3.65 1.01 1.11
C -2.28 2.05 -0.48
C -0.62 2.12 1.37
H -0.58 -1.19 -1.76
H 1.86 -2.29 1.35
H -3.61 -2.44 -4.66
H -1.06 3.03 1.76
C -2.14 0.24 -2.07
H 4.25 0.26 2.60
C -1.06 -0.29 -1.42
H -1.95 -3.00 -4.99
C -1.16 1.52 0.21
H -2.53 -1.46 -5.67
H 1.00 -1.35 3.56
C 2.66 -1.55 1.38
N 0.53 -0.23 0.35
H -3.61 1.81 -2.15
C 0.46 1.54 1.97
H 3.13 1.61 2.68
C 3.38 0.71 2.13

Rotational constants (GHz): 0.907, 0.206, 0.175

CC(=O)OC[C@H](C(=O)O)c1ccc(C#N)cc1, C12H11NO4:

28
CC(=O)OC[C@H](C(=O)O)c1ccc(C#N)cc1
H 1.31 -1.10 -1.68
H 1.39 0.16 0.25
H 2.92 -1.23 4.36
N -2.74 -1.33 -5.60
C 0.34 0.45 0.31
H -2.12 1.22 -0.60
C -2.24 0.19 -2.48
O -0.69 2.50 1.03
H 2.51 0.48 4.16
C -1.58 -0.64 -3.38
H 1.38 -0.58 4.97
C -1.62 0.56 -1.29
C -0.33 -0.31 1.45
C -0.33 0.10 -1.00
C 0.32 -0.74 -1.91
H -1.33 0.06 1.61
C -2.22 -1.02 -4.61
C 1.48 -0.84 2.86
O 1.89 -1.62 2.04
H 1.22 3.52 0.31
H -3.23 0.55 -2.71
O 1.37 2.57 0.15
H 0.21 -1.75 -3.80
O 0.36 -0.10 2.68
C 0.26 1.94 0.56
H -0.34 -1.38 1.22
C -0.30 -1.11 -3.09
C 2.12 -0.53 4.18

Rotational constants (GHz): 0.965, 0.229, 0.205